Cross cut from copper chloride, Cu16Cl16, calculated

Root-mean-square spreads of the atoms along three axes (Å): as cut 2.8 × 2.7 × 2.6, relaxed 2.9 × 2.4 × 1.6

Energy released: 15.1 eV, ±2%

As cut (Å):
Cu -5.32 -0.00 0.02
Cl -3.98 1.33 1.31
Cu -2.67 2.61 0.02
Cl -1.31 1.33 -1.32
Cl -1.33 1.32 3.95
Cl -1.33 3.98 1.34
Cu 0.01 -5.30 0.00
Cu 0.01 -0.00 -5.30
Cu -0.00 0.01 -0.02
Cu 0.03 -0.01 5.30
Cu -0.01 2.67 -2.63
Cu 0.00 2.67 2.63
Cu 0.01 5.31 0.01
Cl 1.32 -4.01 1.32
Cl 1.33 -1.30 -6.65
Cl 1.35 -1.35 -1.34
Cl 1.35 -1.31 4.00
Cl 1.34 1.34 -3.97
Cl 1.35 1.30 1.34
Cl 1.35 1.37 6.64
Cl 1.32 3.98 -1.33
Cl 1.30 6.66 1.34
Cu 2.67 -2.69 0.04
Cu 2.64 -0.01 -2.66
Cu 2.63 -0.04 2.69
Cu 2.66 2.65 0.01
Cu 2.63 7.95 0.01
Cl 3.99 -1.32 1.32
Cl 4.03 1.33 -1.34
Cu 5.32 0.02 -0.03
Cl 6.61 1.30 1.33
Cu 7.99 2.68 0.01

Relaxed (Å):
Cu -1.34 1.87 -0.97
Cl -2.30 3.41 0.17
Cu -1.97 2.18 1.89
Cl -0.63 0.25 -2.22
Cl -1.74 0.98 3.65
Cl -0.93 5.08 4.19
Cu 1.31 -2.69 -2.48
Cu 1.90 -0.64 -4.50
Cu 1.30 -0.35 -1.00
Cu 1.14 0.25 4.44
Cu 0.20 2.17 -3.09
Cu -0.73 2.90 4.07
Cu 0.02 4.80 2.32
Cl 0.52 -2.75 -0.48
Cl 1.86 -2.76 -4.54
Cl 3.51 -0.67 -1.35
Cl 0.74 -1.82 4.76
Cl 1.94 1.51 -4.60
Cl 0.83 0.91 0.98
Cl 1.69 2.31 4.25
Cl -0.38 4.27 -3.32
Cl 1.26 4.74 0.56
Cu 2.31 -2.50 0.69
Cu 2.90 1.01 -2.65
Cu 2.35 -2.03 3.40
Cu 1.86 2.49 -0.18
Cu 0.20 4.36 -1.28
Cl 3.95 -2.41 2.05
Cl 3.63 2.98 -1.51
Cu 2.66 1.36 2.35
Cl 4.86 1.22 2.18
Cu 4.35 2.01 0.28

Snake cut from gold, Au30

Root-mean-square spreads of the atoms along three axes (Å): as cut 7.1 × 2.3 × 1.2, relaxed 3.0 × 2.0 × 1.6

Energy released: 18.6 eV, error not measured

Stool cut from magnesium oxide, Mg19O19

Root-mean-square spreads of the atoms along three axes (Å): as cut 2.7 × 2.4 × 2.1, relaxed 2.7 × 1.9 × 1.6

Energy released: 27.6 eV, ±2%